**Calculated conformers (gas phase, atoms numbered as in the SMILES, hydrogens last, machine-learned potential, ±0.4 kJ/mol)**

**N#Cc1ccccc1CO[C@H]1CCCSC1**

| conformer | shape | relative energy (kJ/mol) |
| --- | --- | --- |
| 1 | C7-C8-C9-O10 65°; C8-C9-O10-C11 69°; C9-O10-C11-C12 75°; O10 on C11 equatorial | 0.00 |
| 2 | C7-C8-C9-O10 107°; C8-C9-O10-C11 171°; C9-O10-C11-C12 158°; O10 on C11 equatorial | 1.44 |
| 3 | C7-C8-C9-O10 -1°; C8-C9-O10-C11 180°; C9-O10-C11-C12 81°; O10 on C11 equatorial | 1.49 |
| 4 | C7-C8-C9-O10 -107°; C8-C9-O10-C11 -172°; C9-O10-C11-C12 79° | 19.41 |
| 5 | C7-C8-C9-O10 -117°; C8-C9-O10-C11 -149°; C9-O10-C11-C12 163° | 20.30 |

**N#Cc1ccccc1NC(=O)N[C@]1(CO)CCCCCN1**

| conformer | shape | relative energy (kJ/mol) |
| --- | --- | --- |
| 1 | C7-C8-N9-C10 11°; C8-N9-C10-O11 3°; N9-C10-N12-C13 31°; C10-N12-C13-C14 175°; N12-C13-C14-O15 -50°; hydrogen bond N9-H···N21 1.95 Å; hydrogen bond N12-H···O15 2.20 Å | 0.00 |
| 2 | C7-C8-N9-C10 3°; C8-N9-C10-O11 4°; N9-C10-N12-C13 175°; C10-N12-C13-C14 -171°; N12-C13-C14-O15 56°; hydrogen bond O15-H···N21 2.21 Å; hydrogen bond N21-H···O11 2.20 Å | 0.63 |
| 3 | C7-C8-N9-C10 0°; C8-N9-C10-O11 -1°; N9-C10-N12-C13 166°; C10-N12-C13-C14 -60°; N12-C13-C14-O15 -53°; hydrogen bond N21-H···O11 2.16 Å | 6.82 |
| 4 | C7-C8-N9-C10 -13°; C8-N9-C10-O11 6°; N9-C10-N12-C13 -166°; C10-N12-C13-C14 -67°; N12-C13-C14-O15 84°; hydrogen bond O15-H···O11 1.81 Å | 11.72 |
| 5 | C7-C8-N9-C10 10°; C8-N9-C10-O11 -2°; N9-C10-N12-C13 166°; C10-N12-C13-C14 67°; N12-C13-C14-O15 64° | 13.46 |

**N#Cc1ccccc1O[C@H]1CCc2nccnc21**

| conformer | shape | relative energy (kJ/mol) |
| --- | --- | --- |
| 1 | C7-C8-O9-C10 10°; C8-O9-C10-C11 165° | 0.00 |
| 2 | C7-C8-O9-C10 13°; C8-O9-C10-C11 163° | 0.07 |
| 3 | C7-C8-O9-C10 18°; C8-O9-C10-C11 155° | 4.31 |
| 4 | C7-C8-O9-C10 -76°; C8-O9-C10-C11 180° | 5.34 |
| 5 | C7-C8-O9-C10 108°; C8-O9-C10-C11 -178° | 7.81 |

**N#Cc1ccnc(C[C@H]2C[C@H]3CCC[C@H]3N2)c1**

| conformer | shape | relative energy (kJ/mol) |
| --- | --- | --- |
| 1 | N6-C7-C8-C9 -82°; C7-C8-C9-C10 -177° | 0.00 |
| 2 | N6-C7-C8-C9 105°; C7-C8-C9-C10 -48° | 1.70 |
| 3 | N6-C7-C8-C9 -65°; C7-C8-C9-C10 -48°; hydrogen bond N16-H···N6 2.22 Å | 5.47 |
| 4 | N6-C7-C8-C9 -160°; C7-C8-C9-C10 169° | 6.65 |
| 5 | N6-C7-C8-C9 -95°; C7-C8-C9-C10 63° | 8.31 |